Calculated reaction enthalpies from bond strengths (isolated molecules, 298.15 K, bond dissociation enthalpies in kcal/mol, machine-learned potential, ±0.5 kcal/mol)

C#CCC1CCCC1 + OO -> C#CCO + OC1CCCC1; broken C-C in C#CCC1CCCC1 75.5, O-O in OO 50.1; formed C-O in C#CCO 80.6, C-O in OC1CCCC1 93.0; ΔH 125.6 - 173.6 = -48.0 kcal/mol

C1CCC(C2CC2)C1 + F -> FC1CCCC1 + C1CC1; broken C-C in C1CCC(C2CC2)C1 94.7, F-H in F 136.3; formed C-F in FC1CCCC1 112.7, C-H in C1CC1 108.7; ΔH 231.0 - 221.4 = 9.6 kcal/mol